Conformers (calculated, gas phase, atoms numbered as in the SMILES, hydrogens last, ±0.4 kJ/mol)

**FC(F)(F)OCCCOC(F)(F)F**

conformer: shape | ΔE (kJ/mol)
- 1: F1-C2-O5-C6 -179°; C2-O5-C6-C7 180°; O5-C6-C7-C8 -63°; C6-C7-C8-O9 -63°; C7-C8-O9-C10 180° | 0.0
- 2: F1-C2-O5-C6 59°; C2-O5-C6-C7 -180°; O5-C6-C7-C8 -65°; C6-C7-C8-O9 -61°; C7-C8-O9-C10 -98° | 3.4
- 3: F1-C2-O5-C6 179°; C2-O5-C6-C7 178°; O5-C6-C7-C8 175°; C6-C7-C8-O9 62°; C7-C8-O9-C10 -180° | 4.1
- 4: F1-C2-O5-C6 -55°; C2-O5-C6-C7 103°; O5-C6-C7-C8 180°; C6-C7-C8-O9 -62°; C7-C8-O9-C10 179° | 6.9
- 5: F1-C2-O5-C6 57°; C2-O5-C6-C7 -102°; O5-C6-C7-C8 -172°; C6-C7-C8-O9 -61°; C7-C8-O9-C10 -178° | 7.1

**FC(F)(F)OCCCc1ccc(Cl)cc1**

- 1: F1-C2-O5-C6 -59°; C2-O5-C6-C7 -176°; O5-C6-C7-C8 61°; C6-C7-C8-C9 59°; C7-C8-C9-C10 -100° | 0.0
- 2: F1-C2-O5-C6 60°; C2-O5-C6-C7 -177°; O5-C6-C7-C8 62°; C6-C7-C8-C9 178°; C7-C8-C9-C10 87° | 4.0
- 3: F1-C2-O5-C6 -64°; C2-O5-C6-C7 -100°; O5-C6-C7-C8 -56°; C6-C7-C8-C9 -59°; C7-C8-C9-C10 -80° | 4.2
- 4: F1-C2-O5-C6 179°; C2-O5-C6-C7 178°; O5-C6-C7-C8 178°; C6-C7-C8-C9 62°; C7-C8-C9-C10 -107° | 5.5